Bonds broken and formed, computed (isolated molecules, 298.15 K, bond dissociation enthalpies in kcal/mol, from a machine-learned potential, ±0.5 kcal/mol)

CP(C)CN(CO)C1COC1 + hydrogen chloride (Cl) → CP(C)C(Cl)N(CO)C1COC1 + hydrogen ([H][H])
Broken: C-H in CP(C)CN(CO)C1COC1 87.4, Cl-H in hydrogen chloride (Cl) 103.0
Formed: C-Cl in CP(C)C(Cl)N(CO)C1COC1 76.4, H-H in hydrogen ([H][H]) 104.1
ΔH = 190.4 - 180.5 = 9.9 kcal/mol